# Reaction enthalpies from bond strengths, calculated (isolated molecules, 298.15 K, bond dissociation enthalpies in kcal/mol, ±0.5 kcal/mol)

O=C(NCO)NCCl + O -> O=C(NCO)NCO + Cl
Broken: C-Cl in O=C(NCO)NCCl 79.1, O-H in O 118.6
Formed: C-O in O=C(NCO)NCO 94.2, Cl-H in Cl 103.0
ΔH = 197.7 - 197.2 = 0.5 kcal/mol